# Proton affinities (calculated, gas phase, 298.15 K, ±0.6 kcal/mol)

## CN(C)COC(=O)c1cccc(C=O)c1

ion formed	atom	proton affinity (kcal/mol)
C[NH+](C)COC(=O)c1cccc(C=O)c1	N	225.4
CN(C)COC(=O)c1cccc(C=[OH+])c1	O	199.4

## CN(C)COC(=O)c1cccc(CN)c1

ion formed	atom	proton affinity (kcal/mol)
C[NH+](C)COC(=O)c1cccc(CN)c1	N	229.9
CN(C)COC(=O)c1cccc(C[NH3+])c1	N	220.6

## CN(C)COC(=O)c1cccc(CO)c1

ion formed	atom	proton affinity (kcal/mol)
C[NH+](C)COC(=O)c1cccc(CO)c1	N	229.0
CN(C)COC(=O)c1cccc(C[OH2+])c1	O	191.1

## CN(C)COC(=O)c1cccc(S(C)(=O)=O)c1

ion formed	atom	proton affinity (kcal/mol)
C[NH+](C)COC(=O)c1cccc(S(C)(=O)=O)c1	N	224.2
CN(C)COC(=O)c1cccc(S(C)(=O)=[OH+])c1	O	196.6